**Enthalpies of isomers of C13H17NO, calculated (isolated molecules, 298.15 K, ±3 kJ/mol)**

isomer: relative enthalpy (kJ/mol)
Cc1ccc([C@H]2CC[C@H](CN)C2=O)cc1: 0.0
COc1ccc(/C=N/CC2CCC2)cc1: 170.1